**Effects of one substituent, computed (isolated molecules, 298.15 K, ±2 kJ/mol)**

**Bond dissociation enthalpy**

substituent	molecule	product	bond dissociation enthalpy (kJ/mol)
formyl	CC(C=O)CCC(F)(F)F	[CH2]C(C)C=O + [CH2]C(F)(F)F	389.1
acetamido	CC(=O)NC(C)CCC(F)(F)F	[CH2]C(C)NC(C)=O + [CH2]C(F)(F)F	393.5
fluoro	CC(F)CCC(F)(F)F	[CH2]C(C)F + [CH2]C(F)(F)F	395.1
hydroxy	CC(O)CCC(F)(F)F	[CH2]C(C)O + [CH2]C(F)(F)F	394.2
carboxy	CC(CCC(F)(F)F)C(=O)O	[CH2]C(C)C(=O)O + [CH2]C(F)(F)F	391.4
aminomethyl	CC(CN)CCC(F)(F)F	[CH2]C(C)CN + [CH2]C(F)(F)F	388.5
H	CCCCC(F)(F)F	[CH2]CC + [CH2]C(F)(F)F	389.7
methoxy	COC(C)CCC(F)(F)F	[CH2]C(C)OC + [CH2]C(F)(F)F	396.9

**Deprotonation enthalpy**

substituent	molecule	product	deprotonation enthalpy (kJ/mol)
ethyl	CCCNc1cccc(N(C)C)c1	CCC[N-]c1cccc(N(C)C)c1	1521.4
ethynyl	C#CCNc1cccc(N(C)C)c1	C#CC[N-]c1cccc(N(C)C)c1	1510.2
aminomethyl	CN(C)c1cccc(NCCN)c1	CN(C)c1cccc([N-]CCN)c1	1511.1
amino	CN(C)c1cccc(NCN)c1	CN(C)c1cccc([N-]CN)c1	1516.4
methoxycarbonyl	COC(=O)CNc1cccc(N(C)C)c1	COC(=O)C[N-]c1cccc(N(C)C)c1	1513.7
cyclopropyl	CN(C)c1cccc(NCC2CC2)c1	CN(C)c1cccc([N-]CC2CC2)c1	1517.9
isopropyl	CC(C)CNc1cccc(N(C)C)c1	CC(C)C[N-]c1cccc(N(C)C)c1	1518.5
formyl	CN(C)c1cccc(NCC=O)c1	CN(C)c1cccc([N-]CC=O)c1	1498.3

**Proton affinity**

substituent	molecule	product	proton affinity (kJ/mol)
isopropyl	CSCSCC(C)C	CSC[SH+]CC(C)C	852.7
cyclopropyl	CSCSCC1CC1	CSC[SH+]CC1CC1	852.9
vinyl	C=CCSCSC	C=CC[SH+]CSC	849.8
fluoro	CSCSCF	CSC[SH+]CF	797.2
phenyl	CSCSCc1ccccc1	CSC[SH+]Cc1ccccc1	855.4
tert-butyl	CSCSCC(C)(C)C	CSC[SH+]CC(C)(C)C	856.5
hydroxy	CSCSCO	CSC[SH+]CO	816.2
benzyl	CSCSCCc1ccccc1	CSC[SH+]CCc1ccccc1	861.6